# Effects of one substituent (computed, gas phase, 298.15 K, from a machine-learned potential, ±0.5 kcal/mol)

## Bond dissociation enthalpy

| substituent | molecule | product | bond dissociation enthalpy (kcal/mol) |
| --- | --- | --- | --- |
| phenyl | CC(=O)C(N)C(=O)OCc1ccccc1 | CC(=O)C(N)C(=O)O[CH]c1ccccc1 + [H] | 86.9 |
| acetyl | CC(=O)COC(=O)C(N)C(C)=O | CC(=O)[CH]OC(=O)C(N)C(C)=O + [H] | 92.1 |
| carboxy | CC(=O)C(N)C(=O)OCC(=O)O | CC(=O)C(N)C(=O)O[CH]C(=O)O + [H] | 94.1 |
| methylthio | CSCOC(=O)C(N)C(C)=O | CS[CH]OC(=O)C(N)C(C)=O + [H] | 94.7 |
| dimethylamino | CC(=O)C(N)C(=O)OCN(C)C | CC(=O)C(N)C(=O)O[CH]N(C)C + [H] | 96.0 |
| carbamoyl | CC(=O)C(N)C(=O)OCC(N)=O | CC(=O)C(N)C(=O)O[CH]C(N)=O + [H] | 97.3 |
| benzyl | CC(=O)C(N)C(=O)OCCc1ccccc1 | CC(=O)C(N)C(=O)O[CH]Cc1ccccc1 + [H] | 98.3 |
| amino | CC(=O)C(N)C(=O)OCN | CC(=O)C(N)C(=O)O[CH]N + [H] | 98.5 |
| methoxy | COCOC(=O)C(N)C(C)=O | CO[CH]OC(=O)C(N)C(C)=O + [H] | 99.3 |
| chloro | CC(=O)C(N)C(=O)OCCl | CC(=O)C(N)C(=O)O[CH]Cl + [H] | 99.4 |
| methylsulfonyl | CC(=O)C(N)C(=O)OCS(C)(=O)=O | CC(=O)C(N)C(=O)O[CH]S(C)(=O)=O + [H] | 99.9 |
| bromo | CC(=O)C(N)C(=O)OCBr | CC(=O)C(N)C(=O)O[CH]Br + [H] | 100.1 |

## Hydrogenation of the C=O bond with [H][H]

| substituent | molecule | product | reaction enthalpy (kcal/mol) |
| --- | --- | --- | --- |
| propynyl | CC#CC(CC=O)CS(C)(=O)=O | CC#CC(CCO)CS(C)(=O)=O | -18.5 |
| methyl | CC(CC=O)CS(C)(=O)=O | CC(CCO)CS(C)(=O)=O | -17.7 |
| H | CS(=O)(=O)CCCC=O | CS(=O)(=O)CCCCO | -17.7 |
| aminomethyl | CS(=O)(=O)CC(CN)CC=O | CS(=O)(=O)CC(CN)CCO | -17.6 |
| 4-pyridyl | CS(=O)(=O)CC(CC=O)c1ccncc1 | CS(=O)(=O)CC(CCO)c1ccncc1 | -17.3 |
| bromo | CS(=O)(=O)CC(Br)CC=O | CS(=O)(=O)CC(Br)CCO | -17.0 |
| hydroxy | CS(=O)(=O)CC(O)CC=O | CS(=O)(=O)CC(O)CCO | -17.0 |
| phenyl | CS(=O)(=O)CC(CC=O)c1ccccc1 | CS(=O)(=O)CC(CCO)c1ccccc1 | -17.0 |
| dimethylphosphino | CP(C)C(CC=O)CS(C)(=O)=O | CP(C)C(CCO)CS(C)(=O)=O | -15.9 |

## Proton affinity

| substituent | molecule | product | proton affinity (kcal/mol) |
| --- | --- | --- | --- |
| cyano | N#CCOc1cccc(O)c1 | N#CC[OH+]c1cccc(O)c1 | 176.3 |
| trifluoromethyl | Oc1cccc(OCC(F)(F)F)c1 | Oc1cccc([OH+]CC(F)(F)F)c1 | 178.9 |
| nitro | O=[N+]([O-])COc1cccc(O)c1 | O=[N+]([O-])C[OH+]c1cccc(O)c1 | 179.0 |
| bromo | Oc1cccc(OCBr)c1 | Oc1cccc([OH+]CBr)c1 | 180.7 |
| H | COc1cccc(O)c1 | C[OH+]c1cccc(O)c1 | 187.8 |
| formyl | O=CCOc1cccc(O)c1 | O=CC[OH+]c1cccc(O)c1 | 191.9 |
| methylthio | CSCOc1cccc(O)c1 | CSC[OH+]c1cccc(O)c1 | 193.6 |
| vinyl | C=CCOc1cccc(O)c1 | C=CC[OH+]c1cccc(O)c1 | 193.6 |
| phenyl | Oc1cccc(OCc2ccccc2)c1 | Oc1cccc([OH+]Cc2ccccc2)c1 | 196.7 |
| methoxycarbonyl | COC(=O)COc1cccc(O)c1 | COC(=O)C[OH+]c1cccc(O)c1 | 197.4 |
| acetyl | CC(=O)COc1cccc(O)c1 | CC(=O)C[OH+]c1cccc(O)c1 | 197.6 |
| benzyl | Oc1cccc(OCCc2ccccc2)c1 | Oc1cccc([OH+]CCc2ccccc2)c1 | 200.5 |